Enthalpies of isomers, computed (gas phase, 298.15 K):

**C10H9FN4O5S2 (±0.9 kcal/mol)**

isomer: enthalpy above the lowest of these (kcal/mol)
C[C@@H](Sc1[nH]cc(F)c1C(=O)Oc1scnc1NO)[N+](=O)[O-]: 10.4
COc1c(F)cncc1S(=O)(=O)c1cnnnc1S(C)(=O)=O: 0.0

**C14H21Cl2N3S (±0.3 kcal/mol)**

C#CC[C@@H](C)[C@@H](Cc1nnsc1NCCl)C(C)(C)CCl: 3.9
C#CC[C@@H](C)[C@H](Cc1nnsc1NCCl)C(C)(C)CCl: 0.0